Proton affinities (computed, gas phase, 298.15 K, from a machine-learned potential, ±2 kJ/mol)

**CCC1CCCCC1O**

ion formed	atom	proton affinity (kJ/mol)
CCC1CCCCC1[OH2+]	O	818

**NNC1CCC(N)CC1**

ion formed	atom	proton affinity (kJ/mol)
NNC1CCC([NH3+])CC1	N	975

**CCCC#CCC(N)=O**

ion formed	atom	proton affinity (kJ/mol)
CCCC#CCC(N)=[OH+]	O	887

**CC(=O)OCOCF**

ion formed	atom	proton affinity (kJ/mol)
CC(=[OH+])OCOCF	O	827
CC(=O)[OH+]COCF	O	755